Molecules relaxed and distorted: calculated positions (Å); atoms in the order of the SMILES, hydrogens last

## CC(C)(C)c1nccc(C(F)(F)F)n1

Relaxed:
atom x y z
C1 -1.570 -2.098 -0.649
C2 -0.583 -0.980 -0.956
C3 -1.195 -0.011 -1.971
C4 0.707 -1.572 -1.535
C5 -0.228 -0.197 0.292
N6 -0.792 -0.538 1.456
C7 -0.450 0.178 2.526
C8 0.446 1.235 2.468
C9 0.965 1.501 1.213
C10 1.941 2.632 0.976
F11 3.065 2.191 0.415
F12 2.270 3.234 2.123
F13 1.419 3.555 0.171
N14 0.644 0.807 0.130
H15 -1.800 -2.632 -1.571
H16 -1.159 -2.805 0.070
H17 -2.497 -1.706 -0.234
H18 -2.118 0.424 -1.586
H19 -0.502 0.795 -2.205
H20 -1.432 -0.548 -2.890
H21 0.477 -2.118 -2.450
H22 1.166 -2.266 -0.831
H23 1.424 -0.787 -1.766
H24 -0.913 -0.106 3.463
H25 0.720 1.809 3.338

1.580 eV higher:
atom x y z
C1 -1.562 -2.022 -0.553
C2 -0.482 -0.946 -0.996
C3 -1.222 0.002 -2.038
C4 0.752 -1.630 -1.557
C5 -0.211 -0.176 0.288
N6 -0.826 -0.502 1.442
C7 -0.422 0.162 2.528
C8 0.450 1.201 2.447
C9 0.891 1.480 1.205
C10 1.969 2.612 1.008
F11 3.126 2.214 0.388
F12 2.296 3.198 2.118
F13 1.444 3.596 0.224
N14 0.629 0.770 0.069
H15 -1.798 -2.654 -1.549
H16 -1.183 -2.803 0.048
H17 -2.554 -1.709 -0.220
H18 -2.048 0.454 -1.568
H19 -0.496 0.744 -2.160
H20 -1.420 -0.538 -2.895
H21 0.397 -2.063 -2.455
H22 1.213 -2.230 -0.776
H23 1.455 -0.740 -1.729
H24 -0.950 -0.071 3.522
H25 0.712 1.774 3.294

## C=C(Br)C1CC1

1.588 eV higher:
atom x y z
C1 1.278 -0.103 -1.643
C2 0.072 -0.041 -1.269
Br3 -1.317 0.425 -2.490
C4 -0.498 -0.441 0.063
C5 0.130 -0.340 1.426
C6 -0.901 0.756 1.012
H7 1.611 0.251 -2.665
H8 2.046 -0.464 -0.788
H9 -1.411 -1.144 0.033
H10 1.187 0.097 1.251
H11 -0.019 -1.080 1.980
H12 -0.362 1.631 0.799
H13 -1.770 0.809 1.625

Relaxed:
atom x y z
C1 1.273 -0.134 -1.536
C2 -0.011 -0.076 -1.197
Br3 -1.287 0.506 -2.486
C4 -0.609 -0.405 0.110
C5 0.216 -0.338 1.362
C6 -0.839 0.701 1.106
H7 1.616 0.152 -2.518
H8 1.997 -0.484 -0.815
H9 -1.377 -1.166 0.070
H10 1.246 -0.030 1.274
H11 0.026 -1.083 2.118
H12 -0.502 1.686 0.821
H13 -1.747 0.671 1.688

## C#CCCO[N+](=O)[O-]

Relaxed:
atom x y z
C1 2.077 0.752 -2.138
C2 1.511 0.564 -1.091
C3 0.785 0.296 0.146
C4 -0.323 -0.715 -0.112
O5 -0.982 -1.099 1.106
N6 -1.937 -0.168 1.552
O7 -2.137 0.803 0.867
O8 -2.443 -0.488 2.588
H9 2.586 0.929 -3.053
H10 1.465 -0.102 0.900
H11 0.359 1.222 0.532
H12 0.087 -1.655 -0.470
H13 -1.049 -0.338 -0.827

3.295 eV higher:
atom x y z
C1 2.163 0.791 -2.249
C2 1.562 0.552 -1.173
C3 0.781 0.285 0.112
C4 -0.346 -0.727 -0.136
O5 -1.029 -1.072 1.160
N6 -1.985 -0.199 1.481
O7 -2.132 0.720 1.010
O8 -2.502 -0.359 2.615
H9 2.610 0.965 -3.086
H10 1.579 -0.125 0.995
H11 0.363 1.080 0.505
H12 0.188 -1.597 -0.578
H13 -1.084 -0.228 -0.757